Calculated bond lengths and angles of CO[C@H]1CN[C@](Cl)(S(N)(=O)=O)[C@@H](S(N)(=O)=O)[C@]1(N)OC(F)F (isolated molecules, atoms numbered as in the SMILES, hydrogens last)

bond,length (Å)
C1-O2,1.419
O2-C3,1.407
C3-C4,1.520
C4-N5,1.448
N5-C6,1.404
C6-Cl7,1.846
C6-S8,1.872
S8-N9,1.607
S8=O10,1.429
S8=O11,1.422
C6-C12,1.540
C12-S13,1.826
S13-N14,1.639
S13=O15,1.434
S13=O16,1.419
C12-C17,1.556
C17-N18,1.421
C17-O19,1.449
O19-C20,1.359
C20-F21,1.349
C20-F22,1.359
C17-C3,1.532

angle,value (degrees)
C1-O2-C3,113.0
O2-C3-C4,111.1
O2-C3-C17,107.8
C4-C3-C17,110.2
C3-C4-N5,108.8
C4-N5-C6,118.0
N5-C6-Cl7,113.3
N5-C6-S8,102.7
N5-C6-C12,107.9
Cl7-C6-S8,107.2
Cl7-C6-C12,111.9
S8-C6-C12,113.7
C6-S8-N9,110.9
C6-S8-O10,103.8